Proton affinities (computed, isolated molecules, 298.15 K, ±0.5 kcal/mol):

O=C(CBr)NCS

ion formed: atom | proton affinity (kcal/mol)
[OH+]=C(CBr)NCS: O | 203.8

CSc1cccc(Cl)n1

CSc1cccc(Cl)[nH+]1: N | 217.5
C[SH+]c1cccc(Cl)n1: S | 195.5